# Bond dissociation enthalpies, calculated (gas phase, 298.15 K, ±2 kJ/mol)

## CC(=O)N1CC1C=O

bond: radicals formed; bond dissociation enthalpy (kJ/mol)
C-H: CC(=O)N1[CH]C1C=O + [H] (hydrogen atom); 440.8
C-H: CC(=O)N1C[C]1C=O + [H] (hydrogen atom); 412.5
C-H: [CH2]C(=O)N1CC1C=O + [H] (hydrogen atom); 407.7
C-C: [CH3] (methyl radical) + O=[C]N1CC1C=O; 376.7
C-H: CC(=O)N1CC1[C]=O + [H] (hydrogen atom); 376.5
C-C: CC(=O)N1[CH]C1 + [CH]=O (formyl radical); 371.2
C-N: C[C]=O (acetyl radical) + O=CC1C[N]1; 348.0

## CC(=O)N1CC1CN

C-H: CC(=O)N1[CH]C1CN + [H] (hydrogen atom); 452.9
C-H: CC(=O)N1C[C]1CN + [H] (hydrogen atom); 438.8
N-H: CC(=O)N1CC1C[NH] + [H] (hydrogen atom); 425.5
C-H: [CH2]C(=O)N1CC1CN + [H] (hydrogen atom); 408.0
C-C: CC(=O)N1[CH]C1 + [CH2]N; 379.4
C-H: CC(=O)N1CC1[CH]N + [H] (hydrogen atom); 378.8
C-C: [CH3] (methyl radical) + NCC1CN1[C]=O; 375.5
C-N: C[C]=O (acetyl radical) + NCC1C[N]1; 355.7
C-N: [CH2]C1CN1C(C)=O + [NH2] (amino radical); 355.3

## CC(=O)N1CC1S(C)(=O)=O

C-H: CC(=O)N1[CH]C1S(C)(=O)=O + [H] (hydrogen atom); 439.4
C-H: CC(=O)N1C[C]1S(C)(=O)=O + [H] (hydrogen atom); 438.3
C-H: [CH2]S(=O)(=O)C1CN1C(C)=O + [H] (hydrogen atom); 436.8
C-H: [CH2]C(=O)N1CC1S(C)(=O)=O + [H] (hydrogen atom); 410.5
C-C: [CH3] (methyl radical) + CS(=O)(=O)C1CN1[C]=O; 382.7
C-N: C[C]=O (acetyl radical) + CS(=O)(=O)C1C[N]1; 351.6
C-S: CC(=O)N1[CH]C1 + C[S](=O)=O; 320.0
C-S: CC(=O)N1CC1[S](=O)=O + [CH3] (methyl radical); 311.0

## CC(=O)N1CC1c1ccc(C)cc1

C-H: CC(=O)N1CC1c1[c]cc(C)cc1 + [H] (hydrogen atom); 471.6
C-H: CC(=O)N1CC1c1c[c]c(C)cc1 + [H] (hydrogen atom); 471.2
C-C: CC(=O)N1[CH]C1 + Cc1cc[c]cc1; 464.9
C-H: CC(=O)N1[CH]C1c1ccc(C)cc1 + [H] (hydrogen atom); 444.3
C-C: CC(=O)N1CC1c1cc[c]cc1 + [CH3] (methyl radical); 433.3
C-H: CC(=O)N1C[C]1c1ccc(C)cc1 + [H] (hydrogen atom); 411.6
C-H: [CH2]C(=O)N1CC1c1ccc(C)cc1 + [H] (hydrogen atom); 407.3
C-C: [CH3] (methyl radical) + Cc1ccc(C2CN2[C]=O)cc1; 375.7
C-H: [CH2]c1ccc(C2CN2C(C)=O)cc1 + [H] (hydrogen atom); 373.6
C-N: C[C]=O (acetyl radical) + Cc1ccc(C2C[N]2)cc1; 355.4

## CC(=O)N1CC1c1cccs1

C-H: CC(=O)N1CC1c1cc[c]s1 + [H] (hydrogen atom); 492.5
C-H: CC(=O)N1CC1c1c[c]cs1 + [H] (hydrogen atom); 483.7
C-H: CC(=O)N1CC1c1[c]ccs1 + [H] (hydrogen atom); 477.9
C-C: CC(=O)N1[CH]C1 + [c]1cccs1; 475.4
C-H: CC(=O)N1[CH]C1c1cccs1 + [H] (hydrogen atom); 444.9
C-H: [CH2]C(=O)N1CC1c1cccs1 + [H] (hydrogen atom); 407.6
C-H: CC(=O)N1C[C]1c1cccs1 + [H] (hydrogen atom); 393.5
C-C: [CH3] (methyl radical) + O=[C]N1CC1c1cccs1; 372.3
C-N: C[C]=O (acetyl radical) + c1csc(C2C[N]2)c1; 350.9